# Conformers, computed (isolated molecules, atoms numbered as in the SMILES, hydrogens last, ±0.004 eV)

## C=CC[C@H]1CC[C@H]1OC(C)=O

conformer	shape	energy above the lowest (eV)
1	C1-C2-C3-C4 131°; C2-C3-C4-C5 -178°; C6-C7-O8-C9 -174°; C7-O8-C9-C10 -180°	0.000
2	C1-C2-C3-C4 -118°; C2-C3-C4-C5 74°; C6-C7-O8-C9 -76°; C7-O8-C9-C10 180°	0.028
3	C1-C2-C3-C4 -116°; C2-C3-C4-C5 -178°; C6-C7-O8-C9 -75°; C7-O8-C9-C10 180°	0.048
4	C1-C2-C3-C4 116°; C2-C3-C4-C5 74°; C6-C7-O8-C9 -76°; C7-O8-C9-C10 179°	0.049
5	C1-C2-C3-C4 -119°; C2-C3-C4-C5 178°; C6-C7-O8-C9 -166°; C7-O8-C9-C10 179°	0.057

## C=CC[C@H]1CC[C@@H]1OC(C)=O

conformer	shape	energy above the lowest (eV)
1	C1-C2-C3-C4 107°; C2-C3-C4-C5 -61°; C6-C7-O8-C9 175°; C7-O8-C9-C10 -180°	0.000
2	C1-C2-C3-C4 -116°; C2-C3-C4-C5 67°; C6-C7-O8-C9 174°; C7-O8-C9-C10 -180°	0.003
3	C1-C2-C3-C4 119°; C2-C3-C4-C5 65°; C6-C7-O8-C9 174°; C7-O8-C9-C10 -179°	0.011
4	C1-C2-C3-C4 -115°; C2-C3-C4-C5 69°; C6-C7-O8-C9 76°; C7-O8-C9-C10 -179°	0.013
5	C1-C2-C3-C4 118°; C2-C3-C4-C5 67°; C6-C7-O8-C9 76°; C7-O8-C9-C10 -180°	0.022

## C=CC[C@H]1CC[C@H]1Oc1ccccc1

conformer	shape	energy above the lowest (eV)
1	C1-C2-C3-C4 -115°; C2-C3-C4-C5 74°; C6-C7-O8-C9 180°; C7-O8-C9-C10 179°	0.000
2	C1-C2-C3-C4 118°; C2-C3-C4-C5 75°; C6-C7-O8-C9 -180°; C7-O8-C9-C10 -3°	0.015
3	C1-C2-C3-C4 -112°; C2-C3-C4-C5 -177°; C6-C7-O8-C9 -167°; C7-O8-C9-C10 167°	0.034
4	C1-C2-C3-C4 -118°; C2-C3-C4-C5 74°; C6-C7-O8-C9 -73°; C7-O8-C9-C10 -1°	0.035
5	C1-C2-C3-C4 -114°; C2-C3-C4-C5 -171°; C6-C7-O8-C9 -78°; C7-O8-C9-C10 0°	0.052

## C=CC[C@H]1CC[C@@H]1Oc1ccccc1

conformer	shape	energy above the lowest (eV)
1	C1-C2-C3-C4 -115°; C2-C3-C4-C5 70°; C6-C7-O8-C9 77°; C7-O8-C9-C10 178°	0.000
2	C1-C2-C3-C4 -123°; C2-C3-C4-C5 -172°; C6-C7-O8-C9 76°; C7-O8-C9-C10 179°	0.010
3	C1-C2-C3-C4 2°; C2-C3-C4-C5 73°; C6-C7-O8-C9 76°; C7-O8-C9-C10 178°	0.017
4	C1-C2-C3-C4 -111°; C2-C3-C4-C5 -49°; C6-C7-O8-C9 78°; C7-O8-C9-C10 -3°	0.019
5	C1-C2-C3-C4 112°; C2-C3-C4-C5 -56°; C6-C7-O8-C9 77°; C7-O8-C9-C10 -3°	0.028

## C=CC[C@H]1CC[C@H]1P(C)C

conformer	shape	energy above the lowest (eV)
1	C1-C2-C3-C4 120°; C2-C3-C4-C5 64°; C6-C7-P8-C9 -177°	0.000
2	C1-C2-C3-C4 2°; C2-C3-C4-C5 173°; C6-C7-P8-C9 -175°	0.005
3	C1-C2-C3-C4 -122°; C2-C3-C4-C5 173°; C6-C7-P8-C9 -177°	0.025
4	C1-C2-C3-C4 2°; C2-C3-C4-C5 75°; C6-C7-P8-C9 -75°	0.032
5	C1-C2-C3-C4 -106°; C2-C3-C4-C5 -178°; C6-C7-P8-C9 -166°	0.042